Calculated electron affinities of radicals (gas phase, 298.15 K, from a machine-learned potential, ±0.5 kcal/mol):

radical,anion,electron affinity (kcal/mol)
CC(C)(C)C(Br)C[S],CC(C)(C)C(Br)C[S-],55.3